Bond dissociation enthalpies (calculated, gas phase, 298.15 K, ±0.5 kcal/mol)

CCCNC(=O)C(N)CO

| bond | radicals formed | bond dissociation enthalpy (kcal/mol) |
| --- | --- | --- |
| C-C | CCCNC(=O)[CH]N + [CH2]O | 78.5 |
| C-C | [CH2]C + [CH2]NC(=O)C(N)CO | 82.4 |
| C-C | CCCN[C]=O + N[CH]CO | 84.9 |
| C-N | CCCNC(=O)[CH]CO + [NH2] | 84.9 |
| C-H | CCCNC(=O)[C](N)CO + [H] | 88.1 |
| C-C | [CH3] + [CH2]CNC(=O)C(N)CO | 90.5 |
| C-H | CC[CH]NC(=O)C(N)CO + [H] | 93.1 |
| C-H | CCCNC(=O)C(N)[CH]O + [H] | 95.2 |
| C-O | [CH2]C(N)C(=O)NCCC + [OH] | 97.7 |
| C-H | C[CH]CNC(=O)C(N)CO + [H] | 99.5 |
| C-N | [CH2]CC + [NH]C(=O)C(N)CO | 99.6 |
| C-N | CCC[NH] + NC([C]=O)CO | 100.0 |
| C-H | [CH2]CCNC(=O)C(N)CO + [H] | 101.5 |
| N-H | CCCNC(=O)C([NH])CO + [H] | 101.8 |
| O-H | CCCNC(=O)C(N)C[O] + [H] | 107.1 |
| N-H | CCC[N]C(=O)C(N)CO + [H] | 109.7 |

CC(=O)OCNC(=O)NCOC(C)=O

| bond | radicals formed | bond dissociation enthalpy (kcal/mol) |
| --- | --- | --- |
| C-O | CC([O])=O + [CH2]NC(=O)NCOC(C)=O | 87.5 |
| C-C | [CH3] + CC(=O)OCNC(=O)NCO[C]=O | 95.0 |
| C-N | [CH2]OC(C)=O + CC(=O)OCNC([NH])=O | 96.4 |
| C-H | [CH2]C(=O)OCNC(=O)NCOC(C)=O + [H] | 98.5 |
| C-N | CC(=O)OC[NH] + CC(=O)OCN[C]=O | 98.7 |
| C-H | CC(=O)O[CH]NC(=O)NCOC(C)=O + [H] | 98.8 |
| C-O | C[C]=O + CC(=O)OCNC(=O)NC[O] | 101.1 |
| N-H | CC(=O)OC[N]C(=O)NCOC(C)=O + [H] | 107.5 |